Computed reaction thermochemistry (gas phase, 298.15 K, ±0.5 to 1 kcal/mol):

reaction	type	ΔH (kcal/mol)	Gibbs energy of reaction (kcal/mol)
CSC1COC(OO)C1 + dimethyl sulfide (CSC) → CSC1COC(O)C1 + dimethyl sulfoxide (CS(C)=O)	oxidation of dimethyl sulfide by the hydroperoxide	-45.0	-45.1
CSC1COC(OO)C1 → CSC1COC(=O)C1 + water (O)	loss of water from the hydroperoxide	-71.3	-81.8
CSC1COC(OO)C1 + hydrogen peroxide (OO) → CS(=O)C1COC(OO)C1 + water (O)	oxidation of the sulfur atom with hydrogen peroxide	-52.4	-50.4
CSC1COC(OO)C1 + chlorine (ClCl) → OOC1CC(SCCl)CO1 + hydrogen chloride (Cl)	chlorination of a saturated carbon	-25.9	-25.4
CSC1COC(OO)C1 + chlorine (ClCl) → CSC1COC(Cl)(OO)C1 + hydrogen chloride (Cl)	chlorination of a saturated carbon	-29.8	-29.2
CSC1COC(OO)C1 + hydrogen ([H][H]) → CSC1COC(O)C1 + water (O)	reduction of the hydroperoxide with hydrogen	-75.5	-78.2
CSC1COC(S(C)(=O)=O)C1 + chlorine (ClCl) → CSC1CC(S(C)(=O)=O)OC1Cl + hydrogen chloride (Cl)	chlorination of a saturated carbon	-31.8	-31.3
CSC1COC(S(C)(=O)=O)C1 + hydrogen peroxide (OO) → CS(=O)C1COC(S(C)(=O)=O)C1 + water (O)	oxidation of the sulfur atom with hydrogen peroxide	-52.8	-51.3
CSC1COC(S(C)(=O)=O)C1 + chlorine (ClCl) → CSC1COC(Cl)(S(C)(=O)=O)C1 + hydrogen chloride (Cl)	chlorination of a saturated carbon	-29.3	-28.9
CSC1COC(SC)C1 + hydrogen peroxide (OO) → CSC1CC(S(C)=O)CO1 + water (O)	oxidation of the sulfur atom with hydrogen peroxide	-52.8	-51.5
CSC1COC(SC)C1 + hydrogen peroxide (OO) → CSC1COC(S(C)=O)C1 + water (O)	oxidation of the sulfur atom with hydrogen peroxide	-51.7	-50.4
CSC1COC(SC)C1 + chlorine (ClCl) → CSC1CC(Cl)(SC)CO1 + hydrogen chloride (Cl)	chlorination of a saturated carbon	-30.1	-29.2
CSC1COC(SC)C1 + chlorine (ClCl) → CSC1COC(Cl)(SC)C1 + hydrogen chloride (Cl)	chlorination of a saturated carbon	-31.5	-30.9
ClC1CC(Br)CO1 + water (O) → OC1CC(Br)CO1 + hydrogen chloride (Cl)	exchange of chlorine for hydroxyl	-0.2	0.2
ClC1CC(Br)CO1 + ammonia (N) → NC1COC(Cl)C1 + hydrogen bromide (Br)	exchange of bromine for amino	2.6	3.6
ClC1CC(Br)CO1 → ClC1CC=CO1 + hydrogen bromide (Br)	loss of hydrogen bromide	13.9	3.5
ClC1CC(Br)CO1 → BrC1C=COC1 + hydrogen chloride (Cl)	loss of hydrogen chloride	13.2	2.7
ClC1CC(Br)CO1 + chlorine (ClCl) → ClC1OCC(Br)C1Cl + hydrogen chloride (Cl)	chlorination of a saturated carbon	-26.6	-25.6
ClC1CC(Br)CO1 + hydrogen chloride (Cl) → ClC1COC(Cl)C1 + hydrogen bromide (Br)	exchange of bromine for chlorine	1.8	1.9
ClC1CC(Br)CO1 + chlorine (ClCl) → ClC1CC(Cl)(Br)CO1 + hydrogen chloride (Cl)	chlorination of a saturated carbon	-25.3	-24.2
ClC1CC(Br)CO1 → ClC1C=CCO1 + hydrogen bromide (Br)	loss of hydrogen bromide	15.4	4.8
ClC1CC(Cc2ccccc2)CO1 + methane (C) → CC1COC(Cl)C1 + toluene (Cc1ccccc1)	exchange of groups with methane	3.1	-0.2
ClC1CC(Cc2ccccc2)CO1 + nitric acid (O[N+](=O)[O-]) → O=[N+]([O-])c1cccc(CC2COC(Cl)C2)c1 + water (O)	nitration of the aromatic ring with nitric acid	-30.5	-28.7
ClC1CC(Cc2ccccc2)CO1 + water (O) → OC1CC(Cc2ccccc2)CO1 + hydrogen chloride (Cl)	exchange of chlorine for hydroxyl	0.7	1.5
ClC1CC(Cc2ccccc2)CO1 + chlorine (ClCl) → ClC1(Cl)CC(Cc2ccccc2)CO1 + hydrogen chloride (Cl)	chlorination of a saturated carbon	-27.4	-26.7
ClC1CC(Cc2ccccc2)CO1 + chlorine (ClCl) → Clc1cccc(CC2COC(Cl)C2)c1 + hydrogen chloride (Cl)	chlorination of the aromatic ring	-29.4	-28.7
ClC1CC(Cc2ccccc2)CO1 + nitric acid (O[N+](=O)[O-]) → O=[N+]([O-])c1ccccc1CC1COC(Cl)C1 + water (O)	nitration of the aromatic ring with nitric acid	-27.9	-25.9
ClC1CC(Cc2ccccc2)CO1 → C1=CC(Cc2ccccc2)CO1 + hydrogen chloride (Cl)	loss of hydrogen chloride	16.6	5.4
ClC1CC(Cc2ccccc2)CO1 + chlorine (ClCl) → Clc1ccc(CC2COC(Cl)C2)cc1 + hydrogen chloride (Cl)	chlorination of the aromatic ring	-29.2	-28.6
FC(F)(F)C1CC(C2CC2)CO1 + chlorine (ClCl) → FC(F)(F)C1CC(C2(Cl)CC2)CO1 + hydrogen chloride (Cl)	chlorination of a saturated carbon	-29.7	-28.9
FC(F)(F)C1CC(C2CC2)CO1 + methane (C) → CC1CC(C2CC2)CO1 + fluoroform (FC(F)F)	exchange of groups with methane	7.0	5.2
FC(F)(F)C1CC(C2CC2)CO1 + chlorine (ClCl) → FC(F)(F)C1CC(C2CC2Cl)CO1 + hydrogen chloride (Cl)	chlorination of a saturated carbon	-27.8	-27.3
FC(F)(F)C1CC(C2CC2)CO1 + hydrogen ([H][H]) → CCCC1COC(C(F)(F)F)C1	opening of the three-membered ring with hydrogen	-35.9	-28.3
FC(F)(F)C1CC(C2CC2)CO1 + hydrogen ([H][H]) → CC(C)C1COC(C(F)(F)F)C1	opening of the three-membered ring with hydrogen	-37.6	-29.4
FC(F)(F)C1CC(Cc2ccccc2)CO1 + chlorine (ClCl) → FC(F)(F)C1OCC(Cc2ccccc2)C1Cl + hydrogen chloride (Cl)	chlorination of a saturated carbon	-28.3	-27.6
FC(F)(F)C1CC(Cc2ccccc2)CO1 + methane (C) → CC1CC(Cc2ccccc2)CO1 + fluoroform (FC(F)F)	exchange of groups with methane	7.0	4.8
FC(F)(F)C1CC(Cc2ccccc2)CO1 + nitric acid (O[N+](=O)[O-]) → O=[N+]([O-])c1ccc(CC2COC(C(F)(F)F)C2)cc1 + water (O)	nitration of the aromatic ring with nitric acid	-30.4	-28.8
FC(F)(F)C1CC(Cc2ccccc2)CO1 + chlorine (ClCl) → FC(F)(F)C1CC(Cc2ccccc2)C(Cl)O1 + hydrogen chloride (Cl)	chlorination of a saturated carbon	-33.8	-33.2
FC(F)(F)C1CC(Cc2ccccc2)CO1 + chlorine (ClCl) → FC(F)(F)C1CC(Cc2ccc(Cl)cc2)CO1 + hydrogen chloride (Cl)	chlorination of the aromatic ring	-28.9	-28.1
FC(F)(F)C1CC(Cc2ccccc2)CO1 + methane (C) → CC1COC(C(F)(F)F)C1 + toluene (Cc1ccccc1)	exchange of groups with methane	3.1	-0.4
FC(F)(F)C1CC(Cc2ccccc2)CO1 + nitric acid (O[N+](=O)[O-]) → O=[N+]([O-])c1ccccc1CC1COC(C(F)(F)F)C1 + water (O)	nitration of the aromatic ring with nitric acid	-28.1	-26.3
FC(F)(F)C1CC(Cc2ccccc2)CO1 + chlorine (ClCl) → FC(F)(F)C1CC(Cc2cccc(Cl)c2)CO1 + hydrogen chloride (Cl)	chlorination of the aromatic ring	-29.2	-28.6
FC(F)(F)C1CC(c2ccccc2)CO1 + methane (C) → CC1CC(c2ccccc2)CO1 + fluoroform (FC(F)F)	exchange of groups with methane	6.5	4.5
FC(F)(F)C1CC(c2ccccc2)CO1 + nitric acid (O[N+](=O)[O-]) → O=[N+]([O-])c1ccc(C2COC(C(F)(F)F)C2)cc1 + water (O)	nitration of the aromatic ring with nitric acid	-29.8	-28.6
FC(F)(F)C1CC(c2ccccc2)CO1 + chlorine (ClCl) → FC(F)(F)C1CC(c2ccc(Cl)cc2)CO1 + hydrogen chloride (Cl)	chlorination of the aromatic ring	-29.2	-28.5
FC(F)(F)C1CC(c2ccccc2)CO1 + chlorine (ClCl) → FC(F)(F)C1CC(Cl)(c2ccccc2)CO1 + hydrogen chloride (Cl)	chlorination of a saturated carbon	-29.3	-28.6
FC(F)(F)C1CC(c2ccccc2)CO1 + chlorine (ClCl) → FC(F)(F)C1CC(c2ccccc2Cl)CO1 + hydrogen chloride (Cl)	chlorination of the aromatic ring	-29.6	-28.7
FC(F)(F)C1CC(c2ccccc2)CO1 + nitric acid (O[N+](=O)[O-]) → O=[N+]([O-])c1ccccc1C1COC(C(F)(F)F)C1 + water (O)	nitration of the aromatic ring with nitric acid	-26.7	-24.9
FC(F)(F)C1CC(c2ccccc2)CO1 + chlorine (ClCl) → FC(F)(F)C1(Cl)CC(c2ccccc2)CO1 + hydrogen chloride (Cl)	chlorination of a saturated carbon	-30.1	-29.6